Calculated tautomers (gas phase, 298.15 K, ±0.5 kcal/mol)

tautomer A: tautomer B | ΔH (A to B) (kcal/mol) | ΔG (A to B) (kcal/mol)
CC(C)(C)CN=C(O)OCCc1ccccc1: CC(C)(C)CNC(=O)OCCc1ccccc1 | -19.8 | -19.7
CC(C)(C)CN=C(O)OCCl: CC(C)(C)CNC(=O)OCCl | -21.3 | -21.4
CC(C)(C)CN=C(O)OCF: CC(C)(C)CNC(=O)OCF | -20.1 | -20.1
CC(C)(C)CN=C(O)OCO: CC(C)(C)CNC(=O)OCO | -18.7 | -18.8